# Bond dissociation enthalpy by substituent, computed (isolated molecules, 298.15 K, ±3 kJ/mol)

substituent	molecule	product	bond dissociation enthalpy (kJ/mol)
tert-butyl	COC(CC(C)(C)C)(OC)c1ccc(C#N)cc1	COC([CH]C(C)(C)C)(OC)c1ccc(C#N)cc1 + [H]	413
vinyl	C=CCC(OC)(OC)c1ccc(C#N)cc1	C=C[CH]C(OC)(OC)c1ccc(C#N)cc1 + [H]	360
ethynyl	C#CCC(OC)(OC)c1ccc(C#N)cc1	C#C[CH]C(OC)(OC)c1ccc(C#N)cc1 + [H]	379
H	COC(C)(OC)c1ccc(C#N)cc1	[CH2]C(OC)(OC)c1ccc(C#N)cc1 + [H]	431
trifluoromethyl	COC(CC(F)(F)F)(OC)c1ccc(C#N)cc1	COC([CH]C(F)(F)F)(OC)c1ccc(C#N)cc1 + [H]	429